Conformers, calculated (gas phase, atoms numbered as in the SMILES, hydrogens last, machine-learned potential, ±0.4 kJ/mol)

C=CCC/C(=N\C)OC(C)=O:

conformer  shape                                                                                       ΔE (kJ/mol)
1          C1-C2-C3-C4 119°; C2-C3-C4-C5 176°; C3-C4-C5-N6 101°; C4-C5-O8-C9 -80°; C5-O8-C9-C10 -178°  0.00
2          C1-C2-C3-C4 0°; C2-C3-C4-C5 178°; C3-C4-C5-N6 101°; C4-C5-O8-C9 -81°; C5-O8-C9-C10 -179°    0.59
3          C1-C2-C3-C4 -116°; C2-C3-C4-C5 62°; C3-C4-C5-N6 77°; C4-C5-O8-C9 -73°; C5-O8-C9-C10 180°    1.57
4          C1-C2-C3-C4 119°; C2-C3-C4-C5 178°; C3-C4-C5-N6 107°; C4-C5-O8-C9 109°; C5-O8-C9-C10 169°   1.78
5          C1-C2-C3-C4 115°; C2-C3-C4-C5 -62°; C3-C4-C5-N6 136°; C4-C5-O8-C9 -68°; C5-O8-C9-C10 180°   1.81

C=CC[C@@H](CCl)c1ccccc1:

conformer  shape                                                                     ΔE (kJ/mol)
1          C1-C2-C3-C4 -117°; C2-C3-C4-C5 177°; C3-C4-C5-Cl6 -64°; C3-C4-C7-C8 -60°  0.00
2          C1-C2-C3-C4 117°; C2-C3-C4-C5 175°; C3-C4-C5-Cl6 -64°; C3-C4-C7-C8 123°   0.68
3          C1-C2-C3-C4 111°; C2-C3-C4-C5 -62°; C3-C4-C5-Cl6 -64°; C3-C4-C7-C8 92°    1.26
4          C1-C2-C3-C4 -115°; C2-C3-C4-C5 62°; C3-C4-C5-Cl6 61°; C3-C4-C7-C8 138°    1.79
5          C1-C2-C3-C4 120°; C2-C3-C4-C5 173°; C3-C4-C5-Cl6 -171°; C3-C4-C7-C8 121°  3.56

CO[C@@](O)(CC1CC1)c1ccc(N)cc1:

conformer  shape                                                                                       ΔE (kJ/mol)
1          C1-O2-C3-O4 57°; O2-C3-O4-H19 73°; O2-C3-C5-C6 -63°; C3-C5-C6-C7 -87°; O2-C3-C9-C10 138°    0.00
2          C1-O2-C3-O4 60°; O2-C3-O4-H19 62°; O2-C3-C5-C6 -179°; C3-C5-C6-C7 -159°; O2-C3-C9-C10 -45°  3.58
3          C1-O2-C3-O4 55°; O2-C3-O4-H19 67°; O2-C3-C5-C6 60°; C3-C5-C6-C7 159°; O2-C3-C9-C10 -33°     5.58
4          C1-O2-C3-O4 60°; O2-C3-O4-H19 66°; O2-C3-C5-C6 -180°; C3-C5-C6-C7 160°; O2-C3-C9-C10 137°   6.26
5          C1-O2-C3-O4 56°; O2-C3-O4-H19 -84°; O2-C3-C5-C6 179°; C3-C5-C6-C7 -158°; O2-C3-C9-C10 149°  8.56

C=C/C=C/C=C/OC(F)(F)F:

conformer  shape                                                                     ΔE (kJ/mol)
1          C1-C2-C3-C4 180°; C3-C4-C5-C6 -180°; C5-C6-O7-C8 -180°; C6-O7-C8-F9 -60°  0.00
2          C1-C2-C3-C4 180°; C3-C4-C5-C6 180°; C5-C6-O7-C8 -1°; C6-O7-C8-F9 61°      5.22
3          C1-C2-C3-C4 -179°; C3-C4-C5-C6 -33°; C5-C6-O7-C8 174°; C6-O7-C8-F9 -59°   12.28
4          C1-C2-C3-C4 -29°; C3-C4-C5-C6 179°; C5-C6-O7-C8 178°; C6-O7-C8-F9 60°     12.85
5          C1-C2-C3-C4 -180°; C3-C4-C5-C6 -37°; C5-C6-O7-C8 -5°; C6-O7-C8-F9 63°     17.97